# Bond strengths, calculated (isolated molecules, 298.15 K, ±2 kJ/mol)

## NCc1ccc2cc([N+](=O)[O-])oc2c1

| bond | radicals formed | bond dissociation enthalpy (kJ/mol) |
| --- | --- | --- |
| C-H | NCc1ccc2[c]c([N+](=O)[O-])oc2c1 + [H] | 510 |
| C-H | NCc1[c]c2oc([N+](=O)[O-])cc2cc1 + [H] | 485 |
| C-H | NCc1c[c]c2cc([N+](=O)[O-])oc2c1 + [H] | 477 |
| C-H | NCc1[c]cc2cc([N+](=O)[O-])oc2c1 + [H] | 474 |
| N-H | [NH]Cc1ccc2cc([N+](=O)[O-])oc2c1 + [H] | 421 |
| C-C | [CH2]N + O=[N+]([O-])c1cc2cc[c]cc2o1 | 403 |
| C-H | N[CH]c1ccc2cc([N+](=O)[O-])oc2c1 + [H] | 326 |
| C-N | NCc1ccc2c[c]oc2c1 + O=[N+][O-] | 314 |
| C-N | [NH2] + [CH2]c1ccc2cc([N+](=O)[O-])oc2c1 | 303 |

## CC(C)(C)c1c[nH]c2cc(C(=O)O)ccc12

| bond | radicals formed | bond dissociation enthalpy (kJ/mol) |
| --- | --- | --- |
| C-H | CC(C)(C)c1[c][nH]c2cc(C(=O)O)ccc12 + [H] | 496 |
| C-H | CC(C)(C)c1c[nH]c2[c]c(C(=O)O)ccc12 + [H] | 479 |
| C-H | CC(C)(C)c1c[nH]c2cc(C(=O)O)[c]cc12 + [H] | 477 |
| C-H | CC(C)(C)c1c[nH]c2cc(C(=O)O)c[c]c12 + [H] | 469 |
| C-O | CC(C)(C)c1c[nH]c2cc([C]=O)ccc12 + [OH] | 456 |
| O-H | CC(C)(C)c1c[nH]c2cc(C([O])=O)ccc12 + [H] | 455 |
| C-C | CC(C)(C)c1c[nH]c2c[c]ccc12 + O=[C]O | 454 |
| C-C | C[C](C)C + O=C(O)c1ccc2[c]c[nH]c2c1 | 447 |
| C-H | [CH2]C(C)(C)c1c[nH]c2cc(C(=O)O)ccc12 + [H] | 427 |
| N-H | CC(C)(C)C1=C[N]c2cc(C(=O)O)ccc21 + [H] | 384 |
| C-C | [CH3] + C[C](C)c1c[nH]c2cc(C(=O)O)ccc12 | 364 |

## c1nnc2c(n1)NC1CCC21

| bond | radicals formed | bond dissociation enthalpy (kJ/mol) |
| --- | --- | --- |
| C-H | [c]1nnc2c(n1)NC1CCC21 + [H] | 457 |
| C-H | [CH]1CC2c3nncnc3NC12 + [H] | 419 |
| C-H | [CH]1CC2Nc3ncnnc3C12 + [H] | 419 |
| C-H | c1nnc2c(n1)N[C]1CCC12 + [H] | 409 |
| N-H | c1nnc2c(n1)[N]C1CCC21 + [H] | 399 |
| C-H | c1nnc2c(n1)NC1CC[C]21 + [H] | 398 |

## N#Cc1ccc(COCCCl)cc1

| bond | radicals formed | bond dissociation enthalpy (kJ/mol) |
| --- | --- | --- |
| C-C | [C]#N + ClCCOCc1cc[c]cc1 | 561 |
| C-H | N#Cc1[c]cc(COCCCl)cc1 + [H] | 479 |
| C-H | N#Cc1c[c]c(COCCCl)cc1 + [H] | 473 |
| C-C | N#Cc1cc[c]cc1 + [CH2]OCCCl | 419 |
| C-H | N#Cc1ccc(COC[CH]Cl)cc1 + [H] | 411 |
| C-H | N#Cc1ccc(CO[CH]CCl)cc1 + [H] | 388 |
| C-C | [CH2]OCc1ccc(C#N)cc1 + [CH2]Cl | 360 |
| C-O | N#Cc1ccc(C[O])cc1 + [CH2]CCl | 357 |
| C-Cl | [CH2]COCc1ccc(C#N)cc1 + [Cl] | 355 |
| C-H | N#Cc1ccc([CH]OCCCl)cc1 + [H] | 345 |
| C-O | [CH2]c1ccc(C#N)cc1 + [O]CCCl | 303 |

## CC(=O)NC1CCN(C)C(=O)C1

| bond | radicals formed | bond dissociation enthalpy (kJ/mol) |
| --- | --- | --- |
| N-H | CC(=O)[N]C1CCN(C)C(=O)C1 + [H] | 451 |
| C-H | CC(=O)NC1[CH]CN(C)C(=O)C1 + [H] | 422 |
| C-H | [CH2]C(=O)NC1CCN(C)C(=O)C1 + [H] | 412 |
| C-N | C[C]=O + CN1CCC([NH])CC1=O | 406 |
| C-N | CC([NH])=O + CN1CC[CH]CC1=O | 403 |
| C-H | CC(=O)N[C]1CCN(C)C(=O)C1 + [H] | 397 |
| C-H | CC(=O)NC1[CH]C(=O)N(C)CC1 + [H] | 396 |
| C-H | [CH2]N1CCC(NC(C)=O)CC1=O + [H] | 392 |
| C-N | CC(=O)NC1CC[N]C(=O)C1 + [CH3] | 383 |
| C-H | CC(=O)NC1C[CH]N(C)C(=O)C1 + [H] | 381 |
| C-C | [CH3] + CN1CCC(N[C]=O)CC1=O | 370 |

## CC(=O)NC1CC(C)C(=O)O1

| bond | radicals formed | bond dissociation enthalpy (kJ/mol) |
| --- | --- | --- |
| N-H | CC(=O)[N]C1CC(C)C(=O)O1 + [H] | 455 |
| C-H | [CH2]C1CC(NC(C)=O)OC1=O + [H] | 428 |
| C-H | CC(=O)NC1[CH]C(C)C(=O)O1 + [H] | 418 |
| C-H | [CH2]C(=O)NC1CC(C)C(=O)O1 + [H] | 412 |
| C-N | CC([NH])=O + CC1C[CH]OC1=O | 405 |
| C-N | C[C]=O + CC1CC([NH])OC1=O | 399 |
| C-H | CC(=O)N[C]1CC(C)C(=O)O1 + [H] | 397 |
| C-H | C[C]1CC(NC(C)=O)OC1=O + [H] | 380 |
| C-C | [CH3] + CC1CC(N[C]=O)OC1=O | 374 |
| C-C | CC(=O)NC1C[CH]C(=O)O1 + [CH3] | 357 |